Bond strengths, calculated (gas phase, 298.15 K, some bonds left out, from a machine-learned potential, ±0.02 eV)

CNC(=O)C(N)CCl:

{"bond": "C-C", "radicals_formed": "CNC(=O)[CH]N + [CH2]Cl", "bond_dissociation_enthalpy_ev": 3.200}
{"bond": "C-C", "radicals_formed": "CN[C]=O + N[CH]CCl", "bond_dissociation_enthalpy_ev": 3.475}
{"bond": "C-N", "radicals_formed": "CNC(=O)[CH]CCl + amino radical ([NH2])", "bond_dissociation_enthalpy_ev": 3.666}
{"bond": "C-Cl", "radicals_formed": "[CH2]C(N)C(=O)NC + chlorine atom ([Cl])", "bond_dissociation_enthalpy_ev": 3.729}
{"bond": "C-H", "radicals_formed": "CNC(=O)[C](N)CCl + hydrogen atom ([H])", "bond_dissociation_enthalpy_ev": 3.734}
{"bond": "C-H", "radicals_formed": "[CH2]NC(=O)C(N)CCl + hydrogen atom ([H])", "bond_dissociation_enthalpy_ev": 4.044}
{"bond": "C-N", "radicals_formed": "methyl radical ([CH3]) + [NH]C(=O)C(N)CCl", "bond_dissociation_enthalpy_ev": 4.205}
{"bond": "C-H", "radicals_formed": "CNC(=O)C(N)[CH]Cl + hydrogen atom ([H])", "bond_dissociation_enthalpy_ev": 4.267}
{"bond": "C-N", "radicals_formed": "C[NH] + NC([C]=O)CCl", "bond_dissociation_enthalpy_ev": 4.366}
{"bond": "N-H", "radicals_formed": "CNC(=O)C([NH])CCl + hydrogen atom ([H])", "bond_dissociation_enthalpy_ev": 4.378}

CCc1ccc(OC)c(N)c1:

{"bond": "C-O", "radicals_formed": "CCc1ccc([O])c(N)c1 + methyl radical ([CH3])", "bond_dissociation_enthalpy_ev": 2.362}
{"bond": "C-C", "radicals_formed": "methyl radical ([CH3]) + [CH2]c1ccc(OC)c(N)c1", "bond_dissociation_enthalpy_ev": 3.335}
{"bond": "C-H", "radicals_formed": "C[CH]c1ccc(OC)c(N)c1 + hydrogen atom ([H])", "bond_dissociation_enthalpy_ev": 3.773}
{"bond": "N-H", "radicals_formed": "CCc1ccc(OC)c([NH])c1 + hydrogen atom ([H])", "bond_dissociation_enthalpy_ev": 3.850}
{"bond": "C-H", "radicals_formed": "[CH2]Oc1ccc(CC)cc1N + hydrogen atom ([H])", "bond_dissociation_enthalpy_ev": 4.222}
{"bond": "C-H", "radicals_formed": "[CH2]Cc1ccc(OC)c(N)c1 + hydrogen atom ([H])", "bond_dissociation_enthalpy_ev": 4.398}
{"bond": "C-O", "radicals_formed": "CCc1cc[c]c(N)c1 + methoxy radical (C[O])", "bond_dissociation_enthalpy_ev": 4.439}
{"bond": "C-C", "radicals_formed": "ethyl radical ([CH2]C) + COc1cc[c]cc1N", "bond_dissociation_enthalpy_ev": 4.439}
{"bond": "C-N", "radicals_formed": "CCc1c[c]c(OC)cc1 + amino radical ([NH2])", "bond_dissociation_enthalpy_ev": 4.512}
{"bond": "C-H", "radicals_formed": "CCc1c[c]c(OC)c(N)c1 + hydrogen atom ([H])", "bond_dissociation_enthalpy_ev": 4.870}
{"bond": "C-H", "radicals_formed": "CCc1[c]c(N)c(OC)cc1 + hydrogen atom ([H])", "bond_dissociation_enthalpy_ev": 4.903}
{"bond": "C-H", "radicals_formed": "CCc1[c]cc(OC)c(N)c1 + hydrogen atom ([H])", "bond_dissociation_enthalpy_ev": 4.912}

CCc1cccc(NC(=O)CCN)c1:

{"bond": "C-C", "radicals_formed": "methyl radical ([CH3]) + [CH2]c1cccc(NC(=O)CCN)c1", "bond_dissociation_enthalpy_ev": 3.367}
{"bond": "C-C", "radicals_formed": "[CH2]C(=O)Nc1cccc(CC)c1 + [CH2]N", "bond_dissociation_enthalpy_ev": 3.540}
{"bond": "C-N", "radicals_formed": "CCc1cccc([NH])c1 + NCC[C]=O", "bond_dissociation_enthalpy_ev": 3.714}
{"bond": "C-N", "radicals_formed": "[CH2]CC(=O)Nc1cccc(CC)c1 + amino radical ([NH2])", "bond_dissociation_enthalpy_ev": 3.861}
{"bond": "C-H", "radicals_formed": "C[CH]c1cccc(NC(=O)CCN)c1 + hydrogen atom ([H])", "bond_dissociation_enthalpy_ev": 3.879}
{"bond": "C-C", "radicals_formed": "CCc1cccc(N[C]=O)c1 + [CH2]CN", "bond_dissociation_enthalpy_ev": 3.932}
{"bond": "C-H", "radicals_formed": "CCc1cccc(NC(=O)C[CH]N)c1 + hydrogen atom ([H])", "bond_dissociation_enthalpy_ev": 4.014}
{"bond": "C-H", "radicals_formed": "CCc1cccc(NC(=O)[CH]CN)c1 + hydrogen atom ([H])", "bond_dissociation_enthalpy_ev": 4.148}
{"bond": "N-H", "radicals_formed": "CCc1cccc([N]C(=O)CCN)c1 + hydrogen atom ([H])", "bond_dissociation_enthalpy_ev": 4.248}
{"bond": "N-H", "radicals_formed": "CCc1cccc(NC(=O)CC[NH])c1 + hydrogen atom ([H])", "bond_dissociation_enthalpy_ev": 4.364}
{"bond": "C-C", "radicals_formed": "ethyl radical ([CH2]C) + NCCC(=O)Nc1c[c]ccc1", "bond_dissociation_enthalpy_ev": 4.423}
{"bond": "C-H", "radicals_formed": "[CH2]Cc1cccc(NC(=O)CCN)c1 + hydrogen atom ([H])", "bond_dissociation_enthalpy_ev": 4.427}
{"bond": "C-N", "radicals_formed": "CCc1c[c]ccc1 + [NH]C(=O)CCN", "bond_dissociation_enthalpy_ev": 4.853}
{"bond": "C-H", "radicals_formed": "CCc1c[c]cc(NC(=O)CCN)c1 + hydrogen atom ([H])", "bond_dissociation_enthalpy_ev": 4.873}
{"bond": "C-H", "radicals_formed": "CCc1[c]c(NC(=O)CCN)ccc1 + hydrogen atom ([H])", "bond_dissociation_enthalpy_ev": 4.900}
{"bond": "C-H", "radicals_formed": "CCc1[c]ccc(NC(=O)CCN)c1 + hydrogen atom ([H])", "bond_dissociation_enthalpy_ev": 4.907}
{"bond": "C-H", "radicals_formed": "CCc1cc[c]c(NC(=O)CCN)c1 + hydrogen atom ([H])", "bond_dissociation_enthalpy_ev": 4.916}